## Bond lengths and angles (computed, isolated molecules, atoms numbered as in the SMILES, hydrogens last)

### NC(=O)[C@@H](O)C(=O)CC1CC1

bond,length (Å)
N1-C2,1.345
C2=O3,1.218
C2-C4,1.530
C4-O5,1.399
C4-C6,1.532
C6=O7,1.214
C6-C8,1.502
C8-C9,1.511
C9-C10,1.499
C10-C11,1.505
C11-C9,1.504

angle,value (degrees)
N1-C2-O3,124.9
N1-C2-C4,114.1
O3-C2-C4,121.0
C2-C4-O5,112.3
C2-C4-C6,110.4
O5-C4-C6,109.5
C4-C6-O7,117.1
C4-C6-C8,119.9
O7-C6-C8,123.0
C6-C8-C9,112.4
C8-C9-C10,118.9
C8-C9-C11,118.5
C10-C9-C11,60.1
C9-C10-C11,60.1

### CC(C)(C)c1ccc(CO)cn1

bond,length (Å)
C1-C2,1.531
C2-C3,1.531
C2-C4,1.525
C2-C5,1.522
C5:C6,1.397
C6:C7,1.387
C7:C8,1.391
C8-C9,1.502
C9-O10,1.420
C8:C11,1.391
C11:N12,1.333
N12:C5,1.339

angle,value (degrees)
C1-C2-C3,109.3
C1-C2-C4,109.2
C1-C2-C5,108.5
C3-C2-C4,109.1
C3-C2-C5,108.5
C4-C2-C5,112.3
C2-C5-C6,123.4
C2-C5-N12,115.3
C6-C5-N12,121.3
C5-C6-C7,119.5
C6-C7-C8,119.3
C7-C8-C9,121.6
C7-C8-C11,117.0
C9-C8-C11,121.4

### COCN(C)C(=O)CC1CCC1

bond,length (Å)
C1-O2,1.413
O2-C3,1.407
C3-N4,1.437
N4-C5,1.454
N4-C6,1.371
C6=O7,1.220
C6-C8,1.521
C8-C9,1.511
C9-C10,1.543
C10-C11,1.545
C11-C12,1.545
C12-C9,1.545

angle,value (degrees)
C1-O2-C3,112.9
O2-C3-N4,113.0
C3-N4-C5,116.0
C3-N4-C6,124.9
C5-N4-C6,117.5
N4-C6-O7,120.8
N4-C6-C8,118.1
O7-C6-C8,121.0
C6-C8-C9,111.6
C8-C9-C10,118.9
C8-C9-C12,118.0
C10-C9-C12,88.2
C9-C10-C11,88.2
C10-C11-C12,88.2

### Cc1ccc(CC(=O)OCCCl)cc1

bond,length (Å)
C1-C2,1.503
C2:C3,1.394
C3:C4,1.390
C4:C5,1.393
C5-C6,1.511
C6-C7,1.506
C7=O8,1.204
C7-O9,1.349
O9-C10,1.430
C10-C11,1.508
C11-Cl12,1.784
C5:C13,1.393
C13:C14,1.389
C14:C2,1.394

angle,value (degrees)
C1-C2-C3,121.1
C1-C2-C14,120.8
C3-C2-C14,118.2
C2-C3-C4,121.1
C3-C4-C5,120.5
C4-C5-C6,120.6
C4-C5-C13,118.8
C6-C5-C13,120.5
C5-C6-C7,108.6
C6-C7-O8,125.3
C6-C7-O9,110.9
O8-C7-O9,123.7
C7-O9-C10,115.3
O9-C10-C11,111.4